# Enthalpies of isomers (calculated, isolated molecules, 298.15 K, from a machine-learned potential, ±0.012 eV)

## C14H16O2

| isomer | ΔH relative to the lowest isomer listed (eV) |
| --- | --- |
| CO/C=C/C=C/C=C/c1ccc(OC)cc1 | 0.000 |
| CO/C=C/C=C\C=C\c1ccc(OC)cc1 | 0.047 |
| CO/C=C/C=C/C=C\c1ccc(OC)cc1 | 0.103 |
| CO/C=C/C=C\C=C/c1ccc(OC)cc1 | 0.155 |

## C12H13F2NO3

| isomer | ΔH relative to the lowest isomer listed (eV) |
| --- | --- |
| CC(C)c1c(C=O)ccc(O)c1/C=N/OC(F)F | 0.000 |
| CC(C)c1c(C=O)ccc(O)c1/C=N\OC(F)F | 0.171 |

## C12H12N2O

| isomer | ΔH relative to the lowest isomer listed (eV) |
| --- | --- |
| CC(=O)Nc1cccc(/C=C/CC#N)c1 | 0.000 |
| CC(=O)Nc1cccc(/C=C\CC#N)c1 | 0.075 |

## C11H16N5OPS

| isomer | ΔH relative to the lowest isomer listed (eV) |
| --- | --- |
| CP(C)[C@H]1[C@@H](C#Cn2nnnc2CN)[C@H]2SCO[C@H]21 | 0.000 |
| CP(C)[C@H]1[C@H](C#Cn2nnnc2CN)[C@@H]2SCO[C@H]21 | 1.105 |
| CP(C)[C@H]1[C@H](C#Cn2nnnc2CN)[C@H]2SCO[C@@H]21 | 1.131 |
| CP(C)[C@H]1[C@@H](C#Cn2nnnc2CN)[C@H]2SCO[C@@H]21 | 1.140 |

## C11H21BO3

| isomer | ΔH relative to the lowest isomer listed (eV) |
| --- | --- |
| CC(=O)C[C@H](C)[C@@H]1CC[C@@H](B(O)O)CC1 | 0.000 |
| CC(=O)C[C@H](C)[C@@H]1CC[C@H](B(O)O)CC1 | 0.078 |

## C12H13F3N2O4

| isomer | ΔH relative to the lowest isomer listed (eV) |
| --- | --- |
| O=C(O[C@H]1CCCO[C@@H](OC(F)(F)F)C1)c1ccncn1 | 0.000 |
| O=C(O[C@H]1CCCO[C@H](OC(F)(F)F)C1)c1ccncn1 | 0.058 |